**Electron affinities of radicals, calculated (gas phase, 298.15 K, machine-learned potential, ±3 kJ/mol)**

radical: anion | electron affinity (kJ/mol)
- O=C(NCC(Cc1cnsc1)[N]O)C1CSCO1: O=C(NCC(Cc1cnsc1)[N-]O)C1CSCO1 | 123
- O=C(NC1OCNC2CCCC21)[C]1CCC1: O=C(NC1OCNC2CCCC21)[C-]1CCC1 | 137
- O=C(NC1NCCc2cnccc21)[C]1CCCCC1: O=C(NC1NCCc2cnccc21)[C-]1CCCCC1 | 157
- O=C(NCC(Cc1cnsc1)NO)[C]1CSCO1: O=C(NCC(Cc1cnsc1)NO)[C-]1CSCO1 | 162
- O=C(NC1[N]CCc2cnccc21)C1CCCCC1: O=C(NC1[N-]CCc2cnccc21)C1CCCCC1 | 166
- O=C(NC1OC[N]C2CCCC21)C1CCC1: O=C(NC1OC[N-]C2CCCC21)C1CCC1 | 172
- O=C(NCC(=O)N1CCC[N]C1)c1cc(F)cc(S)c1: O=C(NCC(=O)N1CCC[N-]C1)c1cc(F)cc(S)c1 | 173
- O=C(NC1[N]CCCN1C(O)C1CC1)c1ccccc1: O=C(NC1[N-]CCCN1C(O)C1CC1)c1ccccc1 | 191
- O=C(N[CH]C(=O)N1CCCNC1)c1cc(F)cc(S)c1: O=C(N[CH-]C(=O)N1CCCNC1)c1cc(F)cc(S)c1 | 194
- O=C(NC1CSc2ncnc(B(O)O)c2C1)[C]1CCCCNC1: O=C(NC1CSc2ncnc(B(O)O)c2C1)[C-]1CCCCNC1 | 219
- O=C(NCC(=O)N1CCCNC1)c1cc(F)cc([S])c1: O=C(NCC(=O)N1CCCNC1)c1cc(F)cc([S-])c1 | 273
- O=C([N]C1OCNC2CCCC21)C1CCC1: O=C([N-]C1OCNC2CCCC21)C1CCC1 | 292
- O=C([N]CC(=O)N1CCCNC1)c1cc(F)cc(S)c1: O=C([N-]CC(=O)N1CCCNC1)c1cc(F)cc(S)c1 | 318
- O=C([N]C1NCCCN1C(O)C1CC1)c1ccccc1: O=C([N-]C1NCCCN1C(O)C1CC1)c1ccccc1 | 318
- O=C([N]C1NCCc2cnccc21)C1CCCCC1: O=C([N-]C1NCCc2cnccc21)C1CCCCC1 | 319
- [O]C(C1CC1)N1CCCNC1NC(=O)c1ccccc1: O=C(NC1NCCCN1C([O-])C1CC1)c1ccccc1 | 325
- O=C([N]C1CSc2ncnc(B(O)O)c2C1)C1CCCCNC1: O=C([N-]C1CSc2ncnc(B(O)O)c2C1)C1CCCCNC1 | 348
- O=C([N]CC(Cc1cnsc1)NO)C1CSCO1: O=C([N-]CC(Cc1cnsc1)NO)C1CSCO1 | 350
- O=C(NC1NCC2CCSCCCC21)OC1=NN=C[N]1: O=C(NC1NCC2CCSCCCC21)Oc1nnc[n-]1 | 352
- O=C([N]C1NCC2CCSCCCC21)Oc1nnc[nH]1: O=C([N-]C1NCC2CCSCCCC21)Oc1nnc[nH]1 | 366
- [O]B(O)c1ncnc2c1CC(NC(=O)C1CCCCNC1)CS2: O=C(NC1CSc2ncnc(B([O-])O)c2C1)C1CCCCNC1 | 404